Bonds broken and formed, computed (isolated molecules, 298.15 K, bond dissociation enthalpies in kJ/mol, machine-learned potential, ±2 kJ/mol)

Nc1nccc([N+](=O)[O-])n1 + Br (hydrogen bromide) -> O=[N+]([O-])c1ccnc(Br)n1 + N (ammonia)
Broken: C-N in Nc1nccc([N+](=O)[O-])n1 478, Br-H in Br (hydrogen bromide) 365
Formed: C-Br in O=[N+]([O-])c1ccnc(Br)n1 325, N-H in N (ammonia) 449
ΔH = 843 - 774 = 69 kJ/mol